Heats of reaction (calculated, gas phase, 298.15 K, machine-learned potential, ±0.5 kcal/mol)

reaction: ΔH (kcal/mol); ΔG (kcal/mol); log10 K
COCC=C(C)O + [H][H] (hydrogen) ⇌ COCCC(C)O: -23.5; -14.9; 11.0
COCC=C(C)O + C=CC=C (1,3-butadiene) ⇌ COCC1CC=CCC1(C)O: -36.0; -20.7; 15.2
COCC=C(C)O + O (water) ⇌ COCCC(C)(O)O: -16.0; -4.4; 3.2
COCC=C(C)O + ClCl (chlorine) ⇌ CC(O)=CCOCCl + Cl (hydrogen chloride): -31.7; -31.1; 22.8
COCC=C(C)O + ClCl (chlorine) ⇌ COCC=C(O)CCl + Cl (hydrogen chloride): -26.1; -25.7; 18.8
COCC=C(C)O + O (water) ⇌ COCC(O)C(C)O: -5.9; 5.6; -4.1
COCC=C(C)O + BrBr (bromine) ⇌ COCC(Br)C(C)(O)Br: -27.0; -15.1; 11.1
COCC=C(C)O + Cl (hydrogen chloride) ⇌ COCC(Cl)C(C)O: -8.5; 2.3; -1.7
CSC=C(C)O + ClCl (chlorine) ⇌ CC(O)=CSCCl + Cl (hydrogen chloride): -26.8; -26.2; 19.2
CSC=C(C)O + Br (hydrogen bromide) ⇌ CSC(Br)C(C)O: -8.0; 3.3; -2.4
CSC=C(C)O + Cl (hydrogen chloride) ⇌ CSCC(C)(O)Cl: -12.2; -0.8; 0.6
CSC=C(C)O + BrBr (bromine) ⇌ CSC(Br)C(C)(O)Br: -21.4; -9.1; 6.7
CSC=C(C)O + O (water) ⇌ CSCC(C)(O)O: -13.1; -1.2; 0.9
CSC=C(C)O + ClCl (chlorine) ⇌ CSC=C(O)CCl + Cl (hydrogen chloride): -24.9; -24.5; 18.0
CSC=C(C)O + O (water) ⇌ CSC(O)C(C)O: -3.8; 7.8; -5.7
CSC=C(C)O + Cl (hydrogen chloride) ⇌ CSC(Cl)C(C)O: -5.7; 5.3; -3.9